# Conformers, computed (isolated molecules, atoms numbered as in the SMILES, hydrogens last, machine-learned potential, ±0.4 kJ/mol)

## C#C[C@@]1(CCO)C[C@@](Cl)(OC(F)(F)F)CCS1

| conformer | shape | energy above the lowest (kJ/mol) |
| --- | --- | --- |
| 1 | C2-C3-C4-C5 -50°; C3-C4-C5-O6 -72°; C4-C5-O6-H23 69°; C7-C8-O10-C11 -73°; C8-O10-C11-F12 39°; C2 on C3 axial; C4 on C3 equatorial; Cl9 on C8 equatorial; O10 on C8 axial | 0.0 |
| 2 | C2-C3-C4-C5 55°; C3-C4-C5-O6 72°; C4-C5-O6-H23 -179°; C7-C8-O10-C11 170°; C8-O10-C11-F12 -77°; C2 on C3 axial; C4 on C3 equatorial; Cl9 on C8 equatorial; O10 on C8 axial | 2.6 |
| 3 | C2-C3-C4-C5 178°; C3-C4-C5-O6 74°; C4-C5-O6-H23 -62°; C7-C8-O10-C11 -72°; C8-O10-C11-F12 39°; C2 on C3 axial; C4 on C3 equatorial; Cl9 on C8 equatorial; O10 on C8 axial | 6.2 |
| 4 | C2-C3-C4-C5 61°; C3-C4-C5-O6 -176°; C4-C5-O6-H23 -180°; C7-C8-O10-C11 170°; C8-O10-C11-F12 -76°; C2 on C3 axial; C4 on C3 equatorial; Cl9 on C8 equatorial; O10 on C8 axial | 6.3 |
| 5 | C2-C3-C4-C5 -179°; C3-C4-C5-O6 -79°; C4-C5-O6-H23 -178°; C7-C8-O10-C11 169°; C8-O10-C11-F12 165°; C2 on C3 axial; C4 on C3 equatorial; Cl9 on C8 equatorial; O10 on C8 axial | 7.1 |

## C#C[C@@]1(CCO)C[C@](Cl)(OC(F)(F)F)CCS1

| conformer | shape | energy above the lowest (kJ/mol) |
| --- | --- | --- |
| 1 | C2-C3-C4-C5 -51°; C3-C4-C5-O6 83°; C4-C5-O6-H23 -63°; C7-C8-O10-C11 -164°; C8-O10-C11-F12 76°; C2 on C3 axial; C4 on C3 equatorial; Cl9 on C8 axial; O10 on C8 equatorial | 0.0 |
| 2 | C2-C3-C4-C5 -49°; C3-C4-C5-O6 -71°; C4-C5-O6-H23 70°; C7-C8-O10-C11 43°; C8-O10-C11-F12 43°; C2 on C3 axial; C4 on C3 equatorial; Cl9 on C8 axial; O10 on C8 equatorial | 0.2 |
| 3 | C2-C3-C4-C5 57°; C3-C4-C5-O6 73°; C4-C5-O6-H23 -178°; C7-C8-O10-C11 -164°; C8-O10-C11-F12 -166°; C2 on C3 axial; C4 on C3 equatorial; Cl9 on C8 axial; O10 on C8 equatorial | 1.7 |
| 4 | C2-C3-C4-C5 -58°; C3-C4-C5-O6 176°; C4-C5-O6-H23 179°; C7-C8-O10-C11 -163°; C8-O10-C11-F12 -45°; C2 on C3 axial; C4 on C3 equatorial; Cl9 on C8 axial; O10 on C8 equatorial | 3.0 |
| 5 | C2-C3-C4-C5 -57°; C3-C4-C5-O6 177°; C4-C5-O6-H23 -180°; C7-C8-O10-C11 43°; C8-O10-C11-F12 43°; C2 on C3 axial; C4 on C3 equatorial; Cl9 on C8 axial; O10 on C8 equatorial | 3.4 |